Reaction enthalpies from bond strengths, computed (isolated molecules, 298.15 K, bond dissociation enthalpies in kJ/mol, machine-learned potential, ±2 kJ/mol):

CN=C(CS(C)(=O)=O)OC + CCl → COC + CN=C(Cl)CS(C)(=O)=O: ΔH 44 kJ/mol
  broken: O-C in CN=C(CS(C)(=O)=O)OC 402, C-Cl in CCl 350
  formed: O-C in COC 349, C-Cl in CN=C(Cl)CS(C)(=O)=O 359

FC1CCC(Cl)C1 + C → CC1CCC(F)C1 + Cl: ΔH -9 kJ/mol
  broken: C-Cl in FC1CCC(Cl)C1 347, C-H in C 438
  formed: C-C in CC1CCC(F)C1 363, Cl-H in Cl 431

Nc1cccc(C=CC[N+](=O)[O-])c1 + ClCl → Nc1cc(Cl)cc(C=CC[N+](=O)[O-])c1 + Cl: ΔH -123 kJ/mol
  broken: C-H in Nc1cccc(C=CC[N+](=O)[O-])c1 472, Cl-Cl in ClCl 242
  formed: C-Cl in Nc1cc(Cl)cc(C=CC[N+](=O)[O-])c1 406, H-Cl in Cl 431